Computed enthalpies of homolysis of NCOc1ccco1 (gas phase, 298.15 K, ±1.9 kJ/mol):

bond: radicals formed; enthalpy of homolysis (kJ/mol)
C-O: [CH2]N + [O]c1ccco1; 191.9
C-N: [NH2] + [CH2]Oc1ccco1; 380.4
C-H: N[CH]Oc1ccco1 + [H]; 408.5
N-H: [NH]COc1ccco1 + [H]; 432.2
C-O: NC[O] + [c]1ccco1; 455.1
C-H: NCOc1c[c]co1 + [H]; 500.2
C-H: NCOc1[c]cco1 + [H]; 503.3
C-H: NCOc1cc[c]o1 + [H]; 505.1